Enthalpies of isomers (calculated, isolated molecules, 298.15 K, machine-learned potential, ±1.2 kJ/mol)

**C12H19N5O2S**

isomer: enthalpy above the lowest of these (kJ/mol)
CS[C@@]1(C(=O)Oc2ncnc(N)n2)CCC[C@H](C)NC1: 0
CS[C@@]1(C(=O)Oc2ncnc(N)n2)CCC[C@@H](C)NC1: 13

**C10H9NO3**

N#CC[C@@H]1C(=O)OC[C@@H]1c1ccco1: 2
N#CC[C@@H]1C(=O)OC[C@H]1c1ccco1: 0

**C11H18F3NO3Si**

C[Si](C)(C)[C@@H]1CC[C@@]2(O)[C@@H]([C@H]1C(F)(F)F)N2C(=O)O: 0
C[Si](C)(C)[C@@H]1CC[C@@]2(O)[C@H]([C@H]1C(F)(F)F)N2C(=O)O: 171
C[Si](C)(C)[C@@H]1CC[C@]2(O)[C@@H]([C@@H]1C(F)(F)F)N2C(=O)O: 166